## Enthalpies of isomers, calculated (isolated molecules, 298.15 K)

### C9H9BN2O3 (±0.03 eV)

isomer	ΔH relative to the lowest isomer listed (eV)
OB(O)c1ccc(Oc2cc[nH]c2)nc1	0.000
OB(O)c1cc(Oc2ccccc2)n[nH]1	0.091
OB(O)c1cc(Oc2ccccc2)[nH]n1	0.143
C#Cc1cccc(N)c1/C(=N\O)B(O)O	2.298
C#CO/N=C/OB(O)Nc1ccccc1	2.953

### C16H24O (±0.03 eV)

isomer	ΔH relative to the lowest isomer listed (eV)
CCOc1cc(C(C)(C)C)cc2c1CCCC2	0.000
CC(C)c1cccc(C[C@H]2CCCOCC2)c1	0.536

### C8H6N4O2 (±0.03 eV)

isomer	ΔH relative to the lowest isomer listed (eV)
N#C[C@H]1Cc2cnncc2[C@@H]1[N+](=O)[O-]	0.000
N#Cc1cc(C2CC2)nc([N+](=O)[O-])n1	0.035

### C7H14O2S (±0.009 eV)

isomer	ΔH relative to the lowest isomer listed (eV)
CC(C)/C=C/OC[S@](C)=O	0.000
CC(C)/C=C\OC[S@](C)=O	0.011